Enthalpies of homolysis (calculated, gas phase, 298.15 K, machine-learned potential, ±2 kJ/mol)

**CC(=O)Oc1cc(C(C)=O)cc(C2CC2)c1**

bond	radicals formed	enthalpy of homolysis (kJ/mol)
C-O	acetyl radical (C[C]=O) + CC(=O)c1cc([O])cc(C2CC2)c1	319
C-C	CC(=O)Oc1cc([C]=O)cc(C2CC2)c1 + methyl radical ([CH3])	357
C-C	methyl radical ([CH3]) + CC(=O)c1cc(O[C]=O)cc(C2CC2)c1	391
C-H	[CH2]C(=O)c1cc(OC(C)=O)cc(C2CC2)c1 + hydrogen atom ([H])	404
C-H	CC(=O)Oc1cc([C]2CC2)cc(C(C)=O)c1 + hydrogen atom ([H])	410
C-C	CC(=O)Oc1c[c]cc(C2CC2)c1 + acetyl radical (C[C]=O)	411
C-H	[CH2]C(=O)Oc1cc(C(C)=O)cc(C2CC2)c1 + hydrogen atom ([H])	412
C-O	CC([O])=O + CC(=O)c1c[c]cc(C2CC2)c1	419
C-H	CC(=O)Oc1cc(C(C)=O)cc(C2[CH]C2)c1 + hydrogen atom ([H])	453
C-H	CC(=O)Oc1cc(C(C)=O)[c]c(C2CC2)c1 + hydrogen atom ([H])	470
C-H	CC(=O)Oc1[c]c(C(C)=O)cc(C2CC2)c1 + hydrogen atom ([H])	472
C-C	CC(=O)Oc1c[c]cc(C(C)=O)c1 + [CH]1CC1	474
C-H	CC(=O)Oc1[c]c(C2CC2)cc(C(C)=O)c1 + hydrogen atom ([H])	479

**CC(=O)Oc1cc(C)cc(C(C)=O)c1**

bond	radicals formed	enthalpy of homolysis (kJ/mol)
C-O	acetyl radical (C[C]=O) + CC(=O)c1cc(C)cc([O])c1	319
C-C	CC(=O)Oc1cc(C)cc([C]=O)c1 + methyl radical ([CH3])	357
C-H	[CH2]c1cc(OC(C)=O)cc(C(C)=O)c1 + hydrogen atom ([H])	377
C-C	methyl radical ([CH3]) + CC(=O)c1cc(C)cc(O[C]=O)c1	391
C-H	[CH2]C(=O)c1cc(C)cc(OC(C)=O)c1 + hydrogen atom ([H])	404
C-C	CC(=O)Oc1c[c]cc(C)c1 + acetyl radical (C[C]=O)	410
C-H	[CH2]C(=O)Oc1cc(C)cc(C(C)=O)c1 + hydrogen atom ([H])	412
C-O	CC([O])=O + CC(=O)c1c[c]cc(C)c1	419
C-C	CC(=O)Oc1c[c]cc(C(C)=O)c1 + methyl radical ([CH3])	434
C-H	CC(=O)Oc1cc(C)[c]c(C(C)=O)c1 + hydrogen atom ([H])	471
C-H	CC(=O)Oc1[c]c(C(C)=O)cc(C)c1 + hydrogen atom ([H])	471
C-H	CC(=O)Oc1[c]c(C)cc(C(C)=O)c1 + hydrogen atom ([H])	475

**CC(=O)Oc1cc(C)cc(S(C)(=O)=O)c1**

bond	radicals formed	enthalpy of homolysis (kJ/mol)
C-S	CC(=O)Oc1cc(C)cc([S](=O)=O)c1 + methyl radical ([CH3])	302
C-O	acetyl radical (C[C]=O) + Cc1cc([O])cc(S(C)(=O)=O)c1	327
C-S	CC(=O)Oc1c[c]cc(C)c1 + C[S](=O)=O	349
C-H	[CH2]c1cc(OC(C)=O)cc(S(C)(=O)=O)c1 + hydrogen atom ([H])	377
C-C	methyl radical ([CH3]) + Cc1cc(O[C]=O)cc(S(C)(=O)=O)c1	395
C-H	[CH2]C(=O)Oc1cc(C)cc(S(C)(=O)=O)c1 + hydrogen atom ([H])	412
C-O	CC([O])=O + Cc1c[c]cc(S(C)(=O)=O)c1	420
C-C	CC(=O)Oc1c[c]cc(S(C)(=O)=O)c1 + methyl radical ([CH3])	437
C-H	[CH2]S(=O)(=O)c1cc(C)cc(OC(C)=O)c1 + hydrogen atom ([H])	437
C-H	CC(=O)Oc1[c]c(C)cc(S(C)(=O)=O)c1 + hydrogen atom ([H])	477
C-H	CC(=O)Oc1[c]c(S(C)(=O)=O)cc(C)c1 + hydrogen atom ([H])	482
C-H	CC(=O)Oc1cc(C)[c]c(S(C)(=O)=O)c1 + hydrogen atom ([H])	482

**CC(=O)Oc1cc(C)cc(S)c1**

bond	radicals formed	enthalpy of homolysis (kJ/mol)
C-O	acetyl radical (C[C]=O) + Cc1cc([O])cc(S)c1	317
S-H	CC(=O)Oc1cc(C)cc([S])c1 + hydrogen atom ([H])	336
C-S	CC(=O)Oc1c[c]cc(C)c1 + sulfanyl radical ([SH])	367
C-H	[CH2]c1cc(S)cc(OC(C)=O)c1 + hydrogen atom ([H])	376
C-C	methyl radical ([CH3]) + Cc1cc(S)cc(O[C]=O)c1	389
C-H	[CH2]C(=O)Oc1cc(C)cc(S)c1 + hydrogen atom ([H])	412
C-O	CC([O])=O + Cc1c[c]cc(S)c1	417
C-C	CC(=O)Oc1c[c]cc(S)c1 + methyl radical ([CH3])	434
C-H	CC(=O)Oc1cc(C)[c]c(S)c1 + hydrogen atom ([H])	474
C-H	CC(=O)Oc1[c]c(S)cc(C)c1 + hydrogen atom ([H])	475
C-H	CC(=O)Oc1[c]c(C)cc(S)c1 + hydrogen atom ([H])	477

**CC(=O)Oc1cc(Cl)cc(C(F)(F)F)c1**

bond	radicals formed	enthalpy of homolysis (kJ/mol)
C-O	acetyl radical (C[C]=O) + [O]c1cc(Cl)cc(C(F)(F)F)c1	326
C-C	methyl radical ([CH3]) + O=[C]Oc1cc(Cl)cc(C(F)(F)F)c1	394
C-Cl	CC(=O)Oc1c[c]cc(C(F)(F)F)c1 + chlorine atom ([Cl])	403
C-H	[CH2]C(=O)Oc1cc(Cl)cc(C(F)(F)F)c1 + hydrogen atom ([H])	412
C-O	CC([O])=O + FC(F)(F)c1c[c]cc(Cl)c1	417
C-C	CC(=O)Oc1c[c]cc(Cl)c1 + F[C](F)F	458
C-H	CC(=O)Oc1[c]c(C(F)(F)F)cc(Cl)c1 + hydrogen atom ([H])	481
C-H	CC(=O)Oc1cc(Cl)[c]c(C(F)(F)F)c1 + hydrogen atom ([H])	487
C-H	CC(=O)Oc1[c]c(Cl)cc(C(F)(F)F)c1 + hydrogen atom ([H])	489
C-F	CC(=O)Oc1cc(Cl)cc([C](F)F)c1 + fluorine atom ([F])	496

**CC(=O)Oc1cc(O)cc(CN)c1**

bond	radicals formed	enthalpy of homolysis (kJ/mol)
C-N	[CH2]c1cc(O)cc(OC(C)=O)c1 + amino radical ([NH2])	309
C-O	acetyl radical (C[C]=O) + NCc1cc([O])cc(O)c1	315
C-H	CC(=O)Oc1cc(O)cc([CH]N)c1 + hydrogen atom ([H])	337
O-H	CC(=O)Oc1cc([O])cc(CN)c1 + hydrogen atom ([H])	366
C-C	methyl radical ([CH3]) + NCc1cc(O)cc(O[C]=O)c1	388
C-C	CC(=O)Oc1c[c]cc(O)c1 + [CH2]N	402
C-H	[CH2]C(=O)Oc1cc(O)cc(CN)c1 + hydrogen atom ([H])	412
C-O	CC([O])=O + NCc1c[c]cc(O)c1	418
N-H	CC(=O)Oc1cc(O)cc(C[NH])c1 + hydrogen atom ([H])	418
C-O	CC(=O)Oc1c[c]cc(CN)c1 + hydroxyl radical ([OH])	468
C-H	CC(=O)Oc1[c]c(O)cc(CN)c1 + hydrogen atom ([H])	477
C-H	CC(=O)Oc1cc(O)[c]c(CN)c1 + hydrogen atom ([H])	478
C-H	CC(=O)Oc1[c]c(CN)cc(O)c1 + hydrogen atom ([H])	478